Bond dissociation enthalpies of C=CC1CCC(CC)CC1 (calculated, isolated molecules, 298.15 K, ±0.02 eV)

bond: radicals formed; bond dissociation enthalpy (eV)
C-H: [CH]=CC1CCC(CC)CC1 + [H] (hydrogen atom); 4.813
C-H: C=[C]C1CCC(CC)CC1 + [H] (hydrogen atom); 4.674
C-H: [CH2]CC1CCC(C=C)CC1 + [H] (hydrogen atom); 4.374
C-C: [CH]=C (vinyl radical) + CCC1CC[CH]CC1; 4.336
C-H: C=CC1[CH]CC(CC)CC1 + [H] (hydrogen atom); 4.305
C-H: C=CC1CCC([CH]C)CC1 + [H] (hydrogen atom); 4.295
C-H: C=CC1C[CH]C(CC)CC1 + [H] (hydrogen atom); 4.289
C-H: C=CC1CC[C](CC)CC1 + [H] (hydrogen atom); 4.224
C-C: [CH2]C1CCC(C=C)CC1 + [CH3] (methyl radical); 3.866
C-C: C=CC1CC[CH]CC1 + [CH2]C (ethyl radical); 3.809
C-H: C=C[C]1CCC(CC)CC1 + [H] (hydrogen atom); 3.633